# Geometry and vibrations, computed (gas phase, Å, at the energy minimum)

## CCC(C)(C)[C@@H]1C[C@@]2(NC=O)S[C@@H]12, C10H17NOS

Frequencies (harmonic, cm-1): 30, 57, 92, 105, 146, 167, 200, 227, 237, 242, 274, 292, 307, 331, 339, 360, 401, 428, 488, 494, 524, 567, 626, 698, 727, 782, 836, 863, 921, 934, 942, 954, 997, 1004, 1016, 1024, 1030, 1037, 1081, 1095, 1123, 1146, 1171, 1205, 1216, 1241, 1254, 1275, 1288, 1323, 1352, 1365, 1381, 1406, 1418, 1428, 1430, 1476, 1487, 1490, 1502, 1510, 1512, 1514, 1517, 1520, 1767, 2994, 3022, 3027, 3034, 3041, 3060, 3081, 3084, 3096, 3101, 3109, 3114, 3118, 3135, 3147, 3204, 3650
Zero-point energy: 7.018 eV
Entropy at 298.15 K (vibrations below 60 cm^-1 counted as 60): 492.8 J/(mol K)
Rotational constants (GHz): 0.991, 0.524, 0.426

30
CCC(C)(C)[C@@H]1C[C@@]2(NC=O)S[C@@H]12 C10H17NOS
C -2.8593 -0.5604 0.9611
C -1.5911 0.1195 1.4633
C -0.7246 0.8110 0.3979
C 0.5340 1.3390 1.0852
C -1.4744 1.9932 -0.2182
C -0.4056 -0.1808 -0.7268
C 0.3704 -1.4849 -0.3539
C 1.4437 -1.0984 -1.3738
N 2.8330 -1.3819 -1.2655
C 3.5702 -1.1581 -0.1468
O 3.1450 -0.7060 0.8942
S 0.7805 -1.0103 -3.0492
C 0.7510 0.1897 -1.6752
H -3.5105 0.1342 0.4315
H -2.6334 -1.3874 0.2883
H -3.4259 -0.9664 1.7979
H -1.8555 0.8726 2.2105
H -0.9738 -0.6182 1.9826
H 1.1622 1.9037 0.3952
H 0.2488 2.0127 1.8949
H 1.1439 0.5411 1.5039
H -1.7452 2.7165 0.5524
H -0.8490 2.5069 -0.9504
H -2.3854 1.6761 -0.7252
H -1.3182 -0.3847 -1.2847
H -0.1297 -2.4358 -0.5235
H 0.7741 -1.4400 0.6548
H 3.3077 -1.7180 -2.0839
H 4.6226 -1.4437 -0.2864
H 1.1942 1.1587 -1.8504

## CCC(C)(C)[C@@H]1C[C@]2(NC=O)S[C@H]12, C10H17NOS

Frequencies (harmonic, cm-1): 39, 62, 72, 89, 127, 162, 197, 224, 229, 257, 282, 296, 302, 326, 350, 372, 384, 455, 472, 505, 538, 581, 594, 685, 739, 780, 840, 851, 917, 939, 954, 970, 990, 1002, 1016, 1030, 1039, 1050, 1080, 1096, 1120, 1130, 1166, 1199, 1224, 1245, 1250, 1284, 1294, 1326, 1351, 1376, 1386, 1404, 1419, 1420, 1425, 1472, 1484, 1488, 1499, 1507, 1510, 1511, 1514, 1521, 1757, 3006, 3016, 3025, 3032, 3042, 3052, 3055, 3082, 3097, 3104, 3107, 3114, 3120, 3125, 3145, 3202, 3656
Zero-point energy: 7.015 eV
Entropy at 298.15 K (vibrations below 60 cm^-1 counted as 60): 496.7 J/(mol K)
Rotational constants (GHz): 1.052, 0.518, 0.404

30
CCC(C)(C)[C@@H]1C[C@]2(NC=O)S[C@H]12 C10H17NOS
C 0.9451 -1.8260 -1.9932
C -0.4950 -1.4862 -1.6280
C -0.7624 -0.0528 -1.1342
C -0.4126 0.9689 -2.2165
C -2.2560 0.0560 -0.8328
C 0.1212 0.2195 0.0800
C 0.0319 -0.6286 1.3856
C 0.0878 0.6865 2.1789
N 0.9109 0.9096 3.3125
C 2.2619 0.8189 3.2135
O 2.8496 0.5447 2.1881
S -1.4318 1.6187 1.9949
C 0.0442 1.4988 0.9254
H 1.6139 -1.7502 -1.1366
H 1.3280 -1.1731 -2.7766
H 1.0054 -2.8490 -2.3625
H -0.8413 -2.1807 -0.8571
H -1.1338 -1.6567 -2.4989
H -0.6569 1.9774 -1.8789
H -0.9824 0.7741 -3.1264
H 0.6480 0.9482 -2.4669
H -2.5388 1.0717 -0.5638
H -2.8233 -0.2308 -1.7202
H -2.5537 -0.6004 -0.0153
H 1.1638 0.1828 -0.2446
H -0.8769 -1.2044 1.5426
H 0.9091 -1.2524 1.5403
H 0.4943 1.1777 4.1854
H 2.7740 1.0172 4.1649
H 0.5756 2.4205 0.7405

## C[Si](C)(C)[C@H]1CC[C@H](Cl)CC1, C9H19ClSi

Frequencies (harmonic, cm-1): 29, 56, 98, 140, 148, 162, 163, 184, 190, 200, 227, 245, 256, 293, 308, 393, 439, 458, 460, 625, 675, 692, 699, 713, 755, 762, 795, 798, 853, 860, 860, 884, 910, 919, 970, 1016, 1037, 1074, 1097, 1114, 1161, 1202, 1239, 1250, 1287, 1288, 1295, 1302, 1308, 1308, 1338, 1371, 1375, 1390, 1391, 1459, 1460, 1462, 1471, 1472, 1478, 1486, 1490, 1495, 1505, 2972, 3009, 3013, 3026, 3026, 3026, 3036, 3038, 3068, 3071, 3073, 3093, 3099, 3106, 3107, 3109, 3110, 3111, 3111
Zero-point energy: 7.132 eV
Entropy at 298.15 K (vibrations below 60 cm^-1 counted as 60): 497.6 J/(mol K)
Rotational constants (GHz): 1.852, 0.360, 0.339

30
C[Si](C)(C)[C@H]1CC[C@H](Cl)CC1 C9H19ClSi
C 0.3038 1.8941 -2.3186
Si -0.0681 0.1751 -1.6834
C -1.8948 -0.1794 -1.8788
C 0.9211 -1.0756 -2.6597
C 0.4143 0.0688 0.1354
C -0.3106 1.1086 0.9982
C 0.1239 1.0376 2.4623
C -0.0968 -0.3600 3.0058
Cl 0.4392 -0.4365 4.7205
C 0.6372 -1.4053 2.1893
C 0.2034 -1.3312 0.7246
H -0.3014 2.6477 -1.8132
H 0.0954 1.9664 -3.3872
H 1.3533 2.1523 -2.1674
H -2.5037 0.5418 -1.3316
H -2.1505 -1.1767 -1.5180
H -2.1854 -0.1253 -2.9293
H 0.7055 -0.9927 -3.7262
H 1.9928 -0.9193 -2.5259
H 0.6923 -2.0978 -2.3557
H 1.4905 0.2895 0.1840
H -0.1311 2.1169 0.6206
H -1.3914 0.9398 0.9383
H -0.4232 1.7600 3.0683
H 1.1867 1.2781 2.5442
H -1.1628 -0.5871 3.0328
H 1.7104 -1.2148 2.2656
H 0.4499 -2.3963 2.6029
H 0.7557 -2.0778 0.1510
H -0.8559 -1.6008 0.6514

## N=C(CC(F)F)OCBr, C4H6BrF2NO

Frequencies (harmonic, cm-1): 27, 60, 67, 93, 167, 208, 254, 350, 426, 464, 558, 599, 666, 765, 859, 907, 938, 939, 1038, 1091, 1115, 1121, 1151, 1238, 1242, 1306, 1317, 1397, 1417, 1439, 1468, 1508, 1725, 3079, 3112, 3124, 3146, 3188, 3540
Zero-point energy: 2.920 eV
Entropy at 298.15 K (vibrations below 60 cm^-1 counted as 60): 424.5 J/(mol K)
Rotational constants (GHz): 2.118, 0.419, 0.377

15
N=C(CC(F)F)OCBr C4H6BrF2NO
N 1.8050 0.4356 -0.0400
C 0.5789 0.2084 -0.2511
C -0.0597 -0.8690 -1.0780
C -0.9713 -1.7455 -0.2538
F -0.2430 -2.4066 0.6832
F -1.5331 -2.6816 -1.0598
O -0.3764 0.9967 0.2960
C 0.1245 2.0427 1.1044
Br -1.3969 2.9994 1.7833
H 2.3819 -0.2516 -0.5112
H 0.7027 -1.4990 -1.5304
H -0.6565 -0.4095 -1.8651
H -1.7650 -1.2029 0.2540
H 0.6835 1.6517 1.9466
H 0.7255 2.7313 0.5218

## CC(=O)c1onnc1O[C@@]1(C(C)C)O[C@@H]1OC(F)(F)F, C10H11F3N2O5

Frequencies (harmonic, cm-1): 10, 23, 39, 46, 54, 66, 84, 103, 120, 123, 168, 179, 212, 231, 247, 252, 271, 288, 332, 357, 367, 405, 441, 479, 521, 537, 551, 558, 583, 623, 638, 670, 673, 697, 726, 752, 787, 803, 880, 906, 930, 941, 964, 978, 1010, 1037, 1047, 1066, 1109, 1130, 1140, 1165, 1196, 1221, 1235, 1250, 1264, 1273, 1319, 1328, 1351, 1384, 1397, 1405, 1408, 1427, 1450, 1472, 1481, 1496, 1501, 1513, 1516, 1538, 1651, 1761, 3039, 3045, 3051, 3081, 3115, 3123, 3126, 3128, 3130, 3173, 3190
Zero-point energy: 5.973 eV
Entropy at 298.15 K (vibrations below 60 cm^-1 counted as 60): 608.3 J/(mol K)
Rotational constants (GHz): 0.611, 0.187, 0.167

31
CC(=O)c1onnc1O[C@@]1(C(C)C)O[C@@H]1OC(F)(F)F C10H11F3N2O5
C 4.1057 1.9668 1.9726
C 3.2242 1.0991 1.1228
O 3.6269 0.4161 0.2066
C 1.7839 1.0976 1.4406
O 1.3057 1.8908 2.4207
N -0.0738 1.6981 2.4756
N -0.4019 0.8455 1.5969
C 0.7123 0.4316 0.9197
O 0.7137 -0.4789 -0.0515
C -0.5302 -0.9071 -0.5634
C -0.9379 -0.1958 -1.8255
C 0.0847 -0.4820 -2.9202
C -1.1139 1.2999 -1.5896
O -0.6220 -2.3156 -0.5722
C -1.4360 -1.6016 0.3332
O -2.7950 -1.5476 0.0328
C -3.5537 -2.4632 0.6793
F -4.7913 -2.3360 0.2508
F -3.1394 -3.7060 0.4528
F -3.5367 -2.2778 1.9996
H 4.0485 1.6486 3.0133
H 3.7647 3.0008 1.9340
H 5.1263 1.8918 1.6129
H -1.8982 -0.6262 -2.1094
H 0.1839 -1.5524 -3.0919
H 1.0619 -0.0849 -2.6478
H -0.2293 -0.0114 -3.8503
H -0.1627 1.7691 -1.3351
H -1.4789 1.7709 -2.5006
H -1.8245 1.5013 -0.7893
H -1.2171 -1.7414 1.3829

## COC[C@@H](CN)Cc1ccc([N+](=O)[O-])cc1, C11H16N2O3

Frequencies (harmonic, cm-1): 24, 34, 46, 59, 60, 94, 130, 147, 176, 213, 230, 240, 285, 299, 341, 357, 379, 418, 419, 468, 528, 546, 583, 641, 656, 709, 763, 809, 821, 851, 854, 869, 876, 894, 937, 955, 986, 998, 1027, 1036, 1087, 1112, 1120, 1131, 1135, 1170, 1176, 1196, 1196, 1202, 1238, 1251, 1278, 1295, 1332, 1346, 1366, 1381, 1387, 1395, 1408, 1427, 1449, 1482, 1490, 1500, 1501, 1513, 1531, 1535, 1584, 1649, 1654, 1662, 2983, 2995, 3011, 3016, 3042, 3047, 3051, 3096, 3103, 3140, 3180, 3191, 3233, 3235, 3507, 3598
Zero-point energy: 7.276 eV
Entropy at 298.15 K (vibrations below 60 cm^-1 counted as 60): 540.6 J/(mol K)
Rotational constants (GHz): 1.122, 0.237, 0.210

32
COC[C@@H](CN)Cc1ccc([N+](=O)[O-])cc1 C11H16N2O3
C -2.9078 -1.2933 0.6565
O -1.5687 -1.2869 1.0951
C -1.0935 0.0293 1.2860
C 0.3651 -0.0301 1.6954
C 0.5634 -0.7368 3.0414
N -0.1215 -0.1665 4.1916
C 1.2233 -0.7321 0.6318
C 1.1013 -0.1138 -0.7307
C 1.7987 1.0541 -1.0466
C 1.6643 1.6556 -2.2895
C 0.8171 1.0697 -3.2177
N 0.6721 1.6937 -4.5371
O -0.0811 1.1594 -5.3380
O 1.3128 2.7114 -4.7568
C 0.1080 -0.0884 -2.9419
C 0.2575 -0.6734 -1.6920
H -3.0092 -0.7765 -0.3030
H -3.2085 -2.3305 0.5407
H -3.5640 -0.8077 1.3853
H -1.2071 0.6059 0.3602
H -1.6870 0.5336 2.0587
H 0.7070 1.0069 1.7933
H 0.2404 -1.7731 2.9409
H 1.6323 -0.7583 3.2622
H 0.0862 0.8188 4.2878
H -1.1233 -0.2543 4.0948
H 2.2655 -0.7027 0.9554
H 0.9245 -1.7791 0.5831
H 2.4612 1.4948 -0.3132
H 2.2004 2.5542 -2.5499
H -0.5394 -0.5101 -3.6942
H -0.2903 -1.5740 -1.4497